Calculated positions (Å) and forces (kJ/mol/Å, ±0.9), distorted molecules. Atoms in the order of the SMILES, hydrogens last

**CCc1ccc(C)cc1**

Energy above the relaxed shape: 126.2 kJ/mol

21
positions, forces
C -0.596 2.958 1.099 149.9 -163.2 -67.5
C -0.212 2.406 -0.324 -344.7 -137.0 90.6
C -0.061 0.882 -0.291 37.7 -104.6 -63.5
C -1.205 -0.019 -0.579 398.8 405.5 106.6
C -0.947 -1.322 -0.565 -60.1 -409.3 108.3
C 0.275 -1.972 -0.185 -20.7 336.3 -189.3
C 0.479 -3.400 -0.195 -129.9 -307.9 237.6
C 1.327 -1.075 -0.060 367.2 -234.5 115.9
C 1.233 0.277 -0.077 -311.9 230.8 -40.8
H -1.491 2.442 1.415 -21.1 11.0 26.3
H 0.246 2.676 1.782 -80.4 39.7 -33.9
H -0.723 4.014 1.071 -17.3 75.8 11.6
H 0.620 2.899 -0.684 180.2 78.8 -77.0
H -1.082 2.611 -1.021 96.6 1.8 62.4
H -2.102 0.498 -0.753 -126.1 -8.5 -35.1
H -1.800 -1.996 -0.647 6.2 -0.6 -38.2
H 0.353 -3.735 0.946 3.1 22.9 -219.6
H 1.467 -3.786 -0.438 6.9 50.3 -26.7
H -0.284 -3.978 -0.807 82.9 76.7 79.7
H 2.440 -1.451 0.153 -247.3 35.8 -51.0
H 2.074 0.928 0.066 30.0 0.7 3.6

Bond to hydrogen, length, relaxed length, force on H away from its neighbour:
C1–H10 1.080 1.090 19.9
C1–H11 1.120 1.090 -91.1
C1–H12 1.064 1.090 77.0
C2–H13 1.032 1.091 209.8
C2–H14 1.133 1.092 -112.2
C4–H15 1.050 1.083 109.4
C5–H16 1.090 1.082 -1.6
C7–H17 1.196 1.091 -216.3
C7–H18 1.088 1.088 -5.6
C7–H19 1.136 1.089 -137.6
C8–H20 1.194 1.083 -250.9
C9–H21 1.073 1.084 24.4

**C=C[C@@H](COC)N/C=C\Oc1ccccc1**

Energy above the relaxed shape: 55.8 kJ/mol

33
positions, forces
C 1.313 3.562 0.309 -47.6 -44.5 -47.6
C 1.010 2.476 -0.408 130.8 -58.0 7.9
C -0.270 2.326 -1.142 4.5 -96.9 -89.7
C -0.060 2.114 -2.658 152.2 24.9 84.4
O 0.698 0.928 -2.868 -30.3 34.6 243.7
C 0.902 0.614 -4.162 -95.4 149.0 -305.1
N -1.059 1.204 -0.665 17.8 -62.7 -99.5
C -1.497 1.190 0.633 24.7 81.0 -15.0
C -1.610 0.103 1.369 -7.3 -152.9 -36.4
O -1.370 -1.172 0.773 28.8 134.5 125.2
C -0.706 -2.058 1.599 -118.3 -147.3 -178.2
C 0.035 -1.741 2.704 19.7 201.2 68.1
C 0.661 -2.748 3.415 88.6 -57.0 108.9
C 0.551 -4.082 3.019 0.9 228.2 30.5
C -0.192 -4.366 1.910 -57.9 -174.1 -79.8
C -0.859 -3.412 1.179 173.0 172.9 230.7
H 2.238 3.679 0.820 50.4 0.5 31.3
H 0.598 4.362 0.369 -11.3 28.4 7.4
H 1.728 1.617 -0.501 -72.3 91.1 15.5
H -0.855 3.211 -1.030 -44.5 78.1 7.9
H -0.996 2.044 -3.148 -109.3 -12.9 -53.6
H 0.503 2.972 -3.052 -9.9 -7.4 -4.9
H -0.080 0.475 -4.704 74.5 -1.3 34.2
H 1.425 1.455 -4.720 -33.5 -78.3 49.7
H 1.473 -0.273 -4.278 48.6 -71.3 22.5
H -0.657 0.323 -0.991 -27.4 25.2 30.7
H -1.791 2.157 1.030 7.7 -19.0 11.0
H -1.986 0.103 2.367 -23.8 -12.6 37.3
H 0.120 -0.662 3.002 2.2 -123.8 -26.3
H 1.285 -2.531 4.313 -64.2 5.5 -84.5
H 1.067 -4.794 3.574 59.7 -126.1 65.6
H -0.273 -5.420 1.633 -6.1 32.0 -14.8
H -1.384 -3.640 0.331 -125.3 -41.0 -176.9

Bond to hydrogen, length, relaxed length, force on H away from its neighbour:
C1–H17 1.063 1.081 58.9
C1–H18 1.075 1.083 29.1
C2–H19 1.123 1.084 -117.2
C3–H20 1.067 1.095 90.0
C4–H21 1.059 1.096 122.3
C4–H22 1.099 1.095 -9.1
C6–H23 1.130 1.095 -81.0
C6–H24 1.137 1.094 -97.7
C6–H25 1.061 1.086 83.3
N7–H26 1.022 1.011 -42.3
C8–H27 1.086 1.081 -15.0
C9–H28 1.066 1.081 43.3
C12–H29 1.123 1.080 -125.8
C13–H30 1.115 1.082 -102.9
C14–H31 1.040 1.080 151.0
C15–H32 1.093 1.080 -26.7
C16–H33 1.023 1.081 220.1